One bond to hydrogen stretched or pressed: calculated positions (Å) and forces (eV/Å, ±0.009); atoms in the order of the SMILES, hydrogens last

molecule,bond,relaxed length (Å),length (Å),"force on H, away from its neighbour (eV/Å)",energy above the relaxed shape (eV)
CO/C=C/C=C/C=C\c1ccc([N+](=O)[O-])cc1,C17–H30,1.081,1.190,-2.786,0.167
N#CC(=S)CC=O,C5–H9,1.093,1.422,-4.368,0.972
N#C[C@H]1C(=O)OC[C@@H]1F,C7–H11,1.085,1.412,-4.641,1.021
FC(F)(F)O/C=C/C=C/C1CCC1,C13–H24,1.088,1.000,3.743,0.150
CC(=O)NN[C@H](F)C(=O)O,C6–H16,1.091,1.003,3.728,0.150
O=C(COC(F)(F)F)OC(=O)CC(F)F,C3–H16,1.087,1.305,-4.026,0.537
O=C1NC(=O)[C@@H](Oc2ccccc2)[C@H]1[SiH3],Si15–H25,1.472,1.765,-2.934,0.534
C[S@](=O)CC=C=Cc1ccc([N+](=O)[O-])cc1,C5–H22,1.084,0.955,6.507,0.370

CO/C=C/C=C/C=C\c1ccc([N+](=O)[O-])cc1

30
positions, forces
C 1.273 -1.107 -5.196 -0.015 -0.020 -0.015
O 0.904 0.231 -5.484 0.008 0.011 0.000
C 0.455 0.957 -4.445 -0.006 -0.007 0.022
C 0.303 0.563 -3.167 0.006 -0.014 -0.037
C -0.192 1.475 -2.165 -0.002 0.025 -0.007
C -0.375 1.151 -0.868 -0.013 0.014 0.007
C -0.902 2.090 0.096 0.009 0.018 -0.021
C -1.070 1.900 1.421 -0.005 0.004 -0.004
C -0.677 0.723 2.204 -0.068 0.071 0.002
C 0.517 0.028 1.968 -0.016 -0.058 0.061
C 0.862 -1.080 2.729 -0.018 0.048 -0.032
C 0.004 -1.487 3.738 -0.020 0.018 -0.014
N 0.357 -2.662 4.540 0.027 -0.014 -0.006
O 1.400 -3.241 4.270 -0.029 0.022 0.004
O -0.414 -2.995 5.428 -0.001 -0.002 0.009
C -1.173 -0.809 4.022 -0.091 0.039 0.041
C -1.499 0.298 3.256 -2.160 1.279 0.507
H 1.623 -1.532 -6.131 -0.008 0.003 0.009
H 0.415 -1.673 -4.830 0.013 0.006 0.001
H 2.071 -1.135 -4.454 0.005 -0.002 0.008
H 0.208 1.963 -4.757 0.000 0.009 0.001
H 0.546 -0.445 -2.859 0.000 0.006 0.001
H -0.426 2.485 -2.489 0.004 -0.020 0.009
H -0.152 0.143 -0.543 0.006 -0.014 -0.002
H -1.236 3.038 -0.311 -0.001 -0.016 0.008
H -1.579 2.677 1.978 0.004 -0.004 0.002
H 1.195 0.377 1.204 -0.002 0.008 -0.003
H 1.779 -1.620 2.559 0.017 -0.008 -0.001
H -1.806 -1.150 4.826 0.011 -0.007 -0.008
H -2.503 0.894 3.485 2.348 -1.398 -0.541

N#CC(=S)CC=O

10
positions, forces
N -1.139 2.622 0.140 0.010 -0.004 0.008
C -0.492 1.717 0.466 -0.023 -0.017 0.006
C 0.345 0.602 0.823 0.041 0.174 -0.295
S 0.887 0.438 2.338 0.031 -0.058 -0.014
C 0.637 -0.358 -0.293 0.996 1.770 -2.798
C -0.579 -1.180 -0.672 0.115 0.122 -0.369
O -1.640 -1.105 -0.110 0.020 0.045 0.074
H 1.435 -1.039 0.004 0.125 0.133 -0.220
H 1.067 0.341 -1.454 -1.333 -2.162 3.554
H -0.421 -1.876 -1.513 0.018 -0.004 0.053

N#C[C@H]1C(=O)OC[C@@H]1F

13
positions, forces
N 1.698 -1.904 -1.460 0.000 0.009 0.003
C 1.393 -1.043 -0.752 0.006 -0.009 0.000
C 0.940 0.010 0.151 -0.040 0.024 -0.073
C 0.457 1.228 -0.659 0.132 0.031 0.061
O 1.130 2.072 -1.158 -0.051 -0.045 0.015
O -0.892 1.204 -0.717 -0.309 -0.153 0.099
C -1.418 0.051 -0.047 -3.112 1.282 1.899
C -0.323 -0.409 0.895 -0.253 0.113 0.203
F -0.388 0.321 2.064 0.079 -0.027 0.004
H 1.738 0.302 0.826 0.017 0.006 0.023
H -2.580 0.438 0.655 3.817 -1.313 -2.291
H -1.654 -0.714 -0.784 -0.264 0.077 0.078
H -0.369 -1.466 1.144 -0.023 0.007 -0.021

FC(F)(F)O/C=C/C=C/C1CCC1

24
positions, forces
F 3.934 4.912 -0.433 0.001 -0.007 0.009
C 3.793 3.603 -0.458 0.004 0.006 -0.027
F 4.084 3.164 -1.684 -0.001 0.001 0.013
F 4.691 3.061 0.369 -0.005 0.001 0.005
O 2.530 3.313 -0.099 0.018 0.014 -0.004
C 2.206 1.964 -0.086 -0.038 0.006 0.005
C 0.926 1.600 -0.022 -0.022 -0.020 -0.002
C 0.516 0.211 0.036 0.034 0.034 -0.002
C -0.765 -0.179 0.098 -0.034 -0.002 0.005
C -1.216 -1.590 0.154 -0.074 0.031 -0.037
C -2.272 -2.079 -0.873 0.026 -0.048 -0.038
C -2.894 -2.945 0.242 -0.021 0.070 -0.038
C -2.210 -2.018 1.268 -1.363 1.465 -2.946
H 3.038 1.277 -0.100 0.024 -0.015 -0.001
H 0.163 2.369 -0.010 0.012 -0.004 0.001
H 1.300 -0.540 0.027 -0.006 0.001 0.002
H -1.544 0.579 0.107 0.016 -0.015 0.000
H -0.357 -2.262 0.148 0.018 -0.019 0.008
H -2.935 -1.261 -1.154 -0.002 0.005 0.014
H -1.908 -2.569 -1.774 -0.006 0.010 0.001
H -3.977 -3.035 0.276 0.002 -0.001 -0.006
H -2.453 -3.941 0.258 0.006 -0.018 0.008
H -2.857 -1.183 1.536 -0.035 0.029 -0.066
H -1.827 -2.418 2.101 1.447 -1.527 3.096

CC(=O)NN[C@H](F)C(=O)O

17
positions, forces
C 0.914 1.769 -1.925 0.043 0.005 -0.007
C 0.197 0.964 -0.883 -0.018 -0.005 0.048
O -0.358 1.482 0.080 0.024 -0.022 -0.019
N 0.199 -0.379 -1.059 0.039 0.052 -0.009
N -0.466 -1.225 -0.186 -0.113 -0.068 0.001
C 0.126 -1.340 1.118 -2.656 -2.281 -0.376
F 0.667 -2.583 1.277 0.018 -0.109 0.011
C -0.916 -1.098 2.219 -0.067 -0.043 0.017
O -1.219 -1.925 3.026 -0.002 0.006 0.008
O -1.449 0.125 2.187 0.013 0.007 -0.003
H 1.671 2.374 -1.432 -0.020 -0.009 -0.011
H 0.200 2.442 -2.393 -0.011 0.009 -0.002
H 1.383 1.152 -2.688 -0.009 0.001 0.006
H 0.635 -0.805 -1.857 -0.007 -0.004 0.010
H -1.449 -0.994 -0.160 0.001 -0.012 -0.019
H 0.870 -0.674 1.214 2.778 2.461 0.349
H -1.069 0.656 1.453 -0.013 0.008 -0.005

O=C(COC(F)(F)F)OC(=O)CC(F)F

20
positions, forces
O 2.136 2.605 -0.041 0.041 -0.015 -0.057
C 1.290 1.790 0.126 -0.030 0.187 0.165
C 0.755 1.426 1.492 -0.136 2.890 1.929
O -0.577 0.934 1.353 0.225 0.162 0.037
C -1.090 0.383 2.468 -0.061 0.006 0.130
F -2.317 -0.016 2.192 0.037 0.007 -0.010
F -1.139 1.252 3.480 -0.012 -0.048 -0.048
F -0.384 -0.665 2.887 0.001 0.012 -0.013
O 0.680 1.174 -0.955 -0.018 -0.002 -0.004
C 0.551 -0.186 -0.917 -0.040 0.027 -0.048
O 1.176 -0.879 -0.170 0.035 -0.032 0.058
C -0.461 -0.648 -1.921 0.006 0.007 -0.043
C -0.276 -2.102 -2.267 0.028 0.030 -0.023
F -1.317 -2.505 -3.038 -0.011 -0.007 -0.005
F 0.854 -2.250 -3.002 -0.014 -0.005 0.014
H 0.776 2.508 2.222 -0.023 -3.333 -2.258
H 1.404 0.666 1.924 -0.021 0.139 0.128
H -0.403 -0.046 -2.827 -0.003 -0.010 0.025
H -1.448 -0.501 -1.480 -0.005 0.002 0.002
H -0.206 -2.757 -1.402 0.001 -0.017 0.023

O=C1NC(=O)[C@@H](Oc2ccccc2)[C@H]1[SiH3]

26
positions, forces
O 0.968 -2.998 3.327 -0.009 0.029 -0.018
C 1.000 -2.208 2.419 0.034 -0.039 0.007
N 2.061 -2.071 1.532 -0.007 0.002 0.006
C 1.908 -1.068 0.601 0.021 -0.013 -0.029
O 2.682 -0.798 -0.281 -0.021 -0.006 0.033
C 0.576 -0.368 0.908 -0.025 0.019 -0.031
O -0.262 -0.340 -0.229 0.023 0.028 0.024
C -0.281 0.797 -1.005 -0.024 -0.023 0.016
C -1.480 1.053 -1.664 -0.003 -0.028 0.011
C -1.585 2.170 -2.479 -0.038 0.016 -0.015
C -0.504 3.036 -2.629 0.032 0.024 -0.016
C 0.687 2.763 -1.970 -0.026 -0.007 0.009
C 0.812 1.638 -1.158 0.008 0.022 -0.018
C -0.062 -1.216 2.010 -0.004 -0.063 -0.082
Si -1.636 -2.128 1.458 0.593 -1.595 -2.073
H 2.871 -2.670 1.563 -0.008 0.003 0.002
H 0.787 0.651 1.242 0.000 -0.001 0.000
H -2.309 0.374 -1.526 0.013 0.009 -0.002
H -2.516 2.371 -2.990 0.014 -0.005 0.007
H -0.588 3.908 -3.261 -0.005 -0.012 0.008
H 1.537 3.418 -2.095 0.011 0.006 -0.002
H 1.759 1.397 -0.699 0.016 -0.008 0.009
H -0.337 -0.630 2.888 -0.027 -0.007 0.000
H -2.082 -2.930 2.608 0.022 -0.048 -0.060
H -1.267 -3.186 0.094 -0.608 1.744 2.280
H -2.673 -1.146 1.107 0.016 -0.046 -0.064

C[S@](=O)CC=C=Cc1ccc([N+](=O)[O-])cc1

27
positions, forces
C 1.807 0.952 -3.676 0.019 0.039 -0.005
S 2.481 1.536 -2.118 0.006 -0.002 0.001
O 2.306 0.428 -1.150 -0.003 -0.003 0.002
C 1.192 2.779 -1.744 0.048 0.028 0.099
C -0.179 2.194 -1.653 3.267 0.780 5.289
C -0.699 1.790 -0.523 0.011 -0.023 0.205
C -1.229 1.397 0.613 0.030 0.026 -0.070
C -1.050 0.060 1.197 -0.034 -0.003 0.030
C -1.872 -0.331 2.257 -0.002 0.000 -0.006
C -1.749 -1.590 2.825 -0.009 0.003 0.015
C -0.787 -2.448 2.318 0.016 -0.021 -0.006
N -0.653 -3.784 2.907 -0.010 -0.009 0.011
O -1.379 -4.065 3.851 0.006 0.005 -0.010
O 0.173 -4.541 2.418 0.003 0.007 0.004
C 0.056 -2.085 1.277 -0.002 0.016 -0.011
C -0.077 -0.824 0.718 0.026 -0.023 -0.015
H 0.832 0.508 -3.497 -0.033 -0.015 0.009
H 2.496 0.197 -4.044 0.006 -0.017 -0.004
H 1.748 1.777 -4.384 -0.002 0.002 0.000
H 1.510 3.196 -0.790 0.014 0.004 -0.021
H 1.272 3.548 -2.514 -0.001 -0.004 -0.006
H -0.675 2.074 -2.460 -3.351 -0.799 -5.520
H -1.856 2.095 1.157 0.002 -0.003 0.003
H -2.618 0.354 2.635 -0.003 0.007 0.001
H -2.377 -1.911 3.641 -0.002 0.004 -0.003
H 0.802 -2.780 0.925 -0.001 0.000 -0.001
H 0.592 -0.511 -0.075 0.000 0.000 0.006